**Proton affinities of CC(=O)Nc1cc(C(C)C)n[nH]1 (computed, gas phase, 298.15 K, ±2 kJ/mol)**

ion formed: atom, proton affinity (kJ/mol)
CC(=O)Nc1cc(C(C)C)[nH+][nH]1: N, 958.3
CC(=[OH+])Nc1cc(C(C)C)n[nH]1: O, 853.0